## Reaction thermochemistry, computed (isolated molecules, 298.15 K, ±0.03 eV)

| reaction | ΔH (eV) | ΔG (eV) |
| --- | --- | --- |
| Fc1ncc(Cc2ccccc2)cn1 + ClCl (chlorine) → Fc1ncc(C(Cl)c2ccccc2)cn1 + Cl (hydrogen chloride) | -1.165 | -1.135 |
| C=Cc1nc(N(C)C)co1 + Br (hydrogen bromide) → CN(C)c1coc(CCBr)n1 | -0.622 | -0.153 |
| O=[N+]([O-])c1ccc(-c2cccc(C(F)F)c2)cc1 + ClCl (chlorine) → O=[N+]([O-])c1ccc(-c2cccc(C(F)F)c2)cc1Cl + Cl (hydrogen chloride) | -0.958 | -0.930 |
| COC(CO)(OC)C1CCC1 + [H][H] (hydrogen) → CCC(C)C(CO)(OC)OC | -1.349 | -1.037 |
| CC(=O)CCC(O)CO → CC(=O)CCC(O)C=O + [H][H] (hydrogen) | 0.798 | 0.398 |
| O=C(O)C=CCCO + C (methane) → C=CC(=O)O (acrylic acid) + CCCO (1-propanol) | 0.284 | 0.198 |